Computed forces (±0.009 eV/Å), one bond to hydrogen stretched or pressed. Atoms in the order of the SMILES, hydrogens last

molecule,bond,relaxed length (Å),length (Å),"force on H, away from its neighbour (eV/Å)",energy above the relaxed shape (eV)
C#C/C=C\C=C/c1ccc(F)cc1,C8–H19,1.083,0.952,6.656,0.380
C#CC[C@H]1C[C@H]1OC,C4–H12,1.081,0.951,6.644,0.380
OCCOCOC(F)(F)F,C2–H13,1.093,1.007,3.623,0.145
C[Si](C)(C)CCCO,C3–H14,1.091,1.418,-4.453,0.988
COc1ccc(C[C@](O)(OC)C(F)F)cc1,C1–H19,1.086,1.301,-4.074,0.541
C#CC[C@H]1[C@@H]2CCC[C@H]12,C8–H19,1.091,1.309,-3.859,0.519
CCCO[P@](=O)(O)OP(=O)(O)O,O11–H21,0.978,1.174,-4.241,0.535